Bond lengths and angles (calculated, isolated molecules, atoms numbered as in the SMILES, hydrogens last)

C#Cc1cccc(NC(=O)CC#N)c1:

bond: length (Å)
- C1#C2: 1.207
- C2-C3: 1.431
- C3:C4: 1.398
- C4:C5: 1.386
- C5:C6: 1.392
- C6:C7: 1.394
- C7-N8: 1.409
- N8-C9: 1.357
- C9=O10: 1.213
- C9-C11: 1.534
- C11-C12: 1.458
- C12#N13: 1.156
- C7:C14: 1.394
- C14:C3: 1.393

angle: value (degrees)
- C1-C2-C3: 179.9
- C2-C3-C4: 120.6
- C2-C3-C14: 119.9
- C4-C3-C14: 119.5
- C3-C4-C5: 119.5
- C4-C5-C6: 121.5
- C5-C6-C7: 118.8
- C6-C7-N8: 123.4
- C6-C7-C14: 120.2
- N8-C7-C14: 116.3
- C7-N8-C9: 128.0
- N8-C9-O10: 126.0
- N8-C9-C11: 115.6
- O10-C9-C11: 118.4

CN[C@H]1SCN(C(=O)O)C[C@H]1C(=O)N[C@@H]1CCCOC1:

bond: length (Å)
- C1-N2: 1.459
- N2-C3: 1.449
- C3-S4: 1.845
- S4-C5: 1.817
- C5-N6: 1.439
- N6-C7: 1.365
- C7=O8: 1.208
- C7-O9: 1.354
- N6-C10: 1.454
- C10-C11: 1.534
- C11-C12: 1.532
- C12=O13: 1.221
- C12-N14: 1.351
- N14-C15: 1.448
- C15-C16: 1.521
- C16-C17: 1.525
- C17-C18: 1.519
- C18-O19: 1.416
- O19-C20: 1.412
- C11-C3: 1.535
- C20-C15: 1.527

angle: value (degrees)
- C1-N2-C3: 113.9
- N2-C3-S4: 114.5
- N2-C3-C11: 113.0
- S4-C3-C11: 109.0
- C3-S4-C5: 96.2
- S4-C5-N6: 112.8
- C5-N6-C7: 122.1
- C5-N6-C10: 115.7
- C7-N6-C10: 117.8
- N6-C7-O8: 125.3
- N6-C7-O9: 111.9
- O8-C7-O9: 122.7
- N6-C10-C11: 111.9
- C10-C11-C12: 108.4

CN(C)CN(C=O)CC(=O)O:

bond: length (Å)
- C1-N2: 1.458
- N2-C3: 1.464
- N2-C4: 1.463
- C4-N5: 1.442
- N5-C6: 1.366
- C6=O7: 1.212
- N5-C8: 1.449
- C8-C9: 1.532
- C9=O10: 1.203
- C9-O11: 1.325

angle: value (degrees)
- C1-N2-C3: 110.6
- C1-N2-C4: 110.6
- C3-N2-C4: 111.0
- N2-C4-N5: 111.4
- C4-N5-C6: 119.6
- C4-N5-C8: 120.0
- C6-N5-C8: 120.2
- N5-C6-O7: 124.8
- N5-C8-C9: 117.7
- C8-C9-O10: 119.3
- C8-C9-O11: 118.0
- O10-C9-O11: 122.6